Bond strengths (computed, gas phase, 298.15 K, some bonds left out, machine-learned potential, ±0.6 kcal/mol)

CS(=O)(=O)COC(=O)C(O)C(=O)O

bond: radicals formed | bond dissociation enthalpy (kcal/mol)
- C-S: [CH3] + O=C(O)C(O)C(=O)OC[S](=O)=O | 75.2
- C-S: C[S](=O)=O + [CH2]OC(=O)C(O)C(=O)O | 69.0
- C-O: [CH2]S(C)(=O)=O + [O]C(=O)C(O)C(=O)O | 91.4
- C-O: CS(=O)(=O)C[O] + O=[C]C(O)C(=O)O | 101.5
- C-C: CS(=O)(=O)CO[C]=O + O=C(O)[CH]O | 77.0
- C-O: CS(=O)(=O)COC(=O)[CH]C(=O)O + [OH] | 92.3
- C-C: CS(=O)(=O)COC(=O)[CH]O + O=[C]O | 75.1
- C-O: CS(=O)(=O)COC(=O)C(O)[C]=O + [OH] | 110.6
- C-H: [CH2]S(=O)(=O)COC(=O)C(O)C(=O)O + [H] | 104.8
- C-H: CS(=O)(=O)[CH]OC(=O)C(O)C(=O)O + [H] | 102.9
- C-H: CS(=O)(=O)COC(=O)[C](O)C(=O)O + [H] | 84.5
- O-H: CS(=O)(=O)COC(=O)C([O])C(=O)O + [H] | 113.8
- O-H: CS(=O)(=O)COC(=O)C(O)C([O])=O + [H] | 112.8

CS(=O)(=O)COC(=O)C(O)C(F)(F)F

- C-S: [CH3] + O=C(OC[S](=O)=O)C(O)C(F)(F)F | 72.9
- C-S: C[S](=O)=O + [CH2]OC(=O)C(O)C(F)(F)F | 66.2
- C-O: [CH2]S(C)(=O)=O + [O]C(=O)C(O)C(F)(F)F | 90.2
- C-O: CS(=O)(=O)C[O] + O=[C]C(O)C(F)(F)F | 100.4
- C-C: CS(=O)(=O)CO[C]=O + O[CH]C(F)(F)F | 87.1
- C-O: CS(=O)(=O)COC(=O)[CH]C(F)(F)F + [OH] | 92.8
- C-C: CS(=O)(=O)COC(=O)[CH]O + F[C](F)F | 79.1
- C-F: CS(=O)(=O)COC(=O)C(O)[C](F)F + [F] | 126.4
- C-H: [CH2]S(=O)(=O)COC(=O)C(O)C(F)(F)F + [H] | 104.8
- C-H: CS(=O)(=O)[CH]OC(=O)C(O)C(F)(F)F + [H] | 100.0
- C-H: CS(=O)(=O)COC(=O)[C](O)C(F)(F)F + [H] | 87.0
- O-H: CS(=O)(=O)COC(=O)C([O])C(F)(F)F + [H] | 112.5

CS(=O)(=O)COC(=O)C(O)C(N)=O

- C-S: [CH3] + NC(=O)C(O)C(=O)OC[S](=O)=O | 73.8
- C-S: C[S](=O)=O + [CH2]OC(=O)C(O)C(N)=O | 69.8
- C-O: [CH2]S(C)(=O)=O + NC(=O)C(O)C([O])=O | 91.0
- C-O: CS(=O)(=O)C[O] + NC(=O)C(O)[C]=O | 101.6
- C-C: CS(=O)(=O)CO[C]=O + NC(=O)[CH]O | 81.1
- C-O: CS(=O)(=O)COC(=O)[CH]C(N)=O + [OH] | 90.7
- C-C: CS(=O)(=O)COC(=O)[CH]O + N[C]=O | 74.4
- C-N: CS(=O)(=O)COC(=O)C(O)[C]=O + [NH2] | 104.6
- C-H: [CH2]S(=O)(=O)COC(=O)C(O)C(N)=O + [H] | 104.7
- C-H: CS(=O)(=O)[CH]OC(=O)C(O)C(N)=O + [H] | 101.6
- C-H: CS(=O)(=O)COC(=O)[C](O)C(N)=O + [H] | 79.4
- O-H: CS(=O)(=O)COC(=O)C([O])C(N)=O + [H] | 110.2
- N-H: CS(=O)(=O)COC(=O)C(O)C([NH])=O + [H] | 116.0

CS(=O)(=O)COC(=O)C(O)CN

- C-S: [CH3] + NCC(O)C(=O)OC[S](=O)=O | 73.2
- C-S: C[S](=O)=O + [CH2]OC(=O)C(O)CN | 69.6
- C-O: [CH2]S(C)(=O)=O + NCC(O)C([O])=O | 90.3
- C-O: CS(=O)(=O)C[O] + NCC(O)[C]=O | 103.3
- C-C: CS(=O)(=O)CO[C]=O + NC[CH]O | 92.3
- C-O: CS(=O)(=O)COC(=O)[CH]CN + [OH] | 93.5
- C-C: CS(=O)(=O)COC(=O)[CH]O + [CH2]N | 72.8
- C-N: [CH2]C(O)C(=O)OCS(C)(=O)=O + [NH2] | 91.2
- C-H: [CH2]S(=O)(=O)COC(=O)C(O)CN + [H] | 105.0
- C-H: CS(=O)(=O)[CH]OC(=O)C(O)CN + [H] | 100.9
- C-H: CS(=O)(=O)COC(=O)[C](O)CN + [H] | 87.2
- O-H: CS(=O)(=O)COC(=O)C([O])CN + [H] | 110.8
- C-H: CS(=O)(=O)COC(=O)C(O)[CH]N + [H] | 93.8
- N-H: CS(=O)(=O)COC(=O)C(O)C[NH] + [H] | 101.9

CS(=O)(=O)COC(=O)C(O)CO

- C-S: [CH3] + O=C(OC[S](=O)=O)C(O)CO | 73.0
- C-S: C[S](=O)=O + [CH2]OC(=O)C(O)CO | 68.7
- C-O: [CH2]S(C)(=O)=O + [O]C(=O)C(O)CO | 92.0
- C-O: CS(=O)(=O)C[O] + O=[C]C(O)CO | 103.1
- C-C: CS(=O)(=O)CO[C]=O + O[CH]CO | 92.8
- C-O: CS(=O)(=O)COC(=O)[CH]CO + [OH] | 94.3
- C-C: CS(=O)(=O)COC(=O)[CH]O + [CH2]O | 76.0
- C-O: [CH2]C(O)C(=O)OCS(C)(=O)=O + [OH] | 98.7
- C-H: [CH2]S(=O)(=O)COC(=O)C(O)CO + [H] | 104.6
- C-H: CS(=O)(=O)[CH]OC(=O)C(O)CO + [H] | 99.7
- C-H: CS(=O)(=O)COC(=O)[C](O)CO + [H] | 86.9
- O-H: CS(=O)(=O)COC(=O)C([O])CO + [H] | 109.3
- C-H: CS(=O)(=O)COC(=O)C(O)[CH]O + [H] | 98.4
- O-H: CS(=O)(=O)COC(=O)C(O)C[O] + [H] | 108.5

CS(=O)(=O)COC(=O)C(O)Cc1ccccc1

- C-S: [CH3] + O=C(OC[S](=O)=O)C(O)Cc1ccccc1 | 73.9
- C-S: C[S](=O)=O + [CH2]OC(=O)C(O)Cc1ccccc1 | 67.5
- C-O: [CH2]S(C)(=O)=O + [O]C(=O)C(O)Cc1ccccc1 | 89.7
- C-O: CS(=O)(=O)C[O] + O=[C]C(O)Cc1ccccc1 | 101.7
- C-C: CS(=O)(=O)CO[C]=O + O[CH]Cc1ccccc1 | 92.2
- C-O: CS(=O)(=O)COC(=O)[CH]Cc1ccccc1 + [OH] | 89.9
- C-C: CS(=O)(=O)COC(=O)[CH]O + [CH2]c1ccccc1 | 65.0
- C-C: [CH2]C(O)C(=O)OCS(C)(=O)=O + [c]1ccccc1 | 105.4
- C-H: [CH2]S(=O)(=O)COC(=O)C(O)Cc1ccccc1 + [H] | 104.8
- C-H: CS(=O)(=O)[CH]OC(=O)C(O)Cc1ccccc1 + [H] | 100.1
- C-H: CS(=O)(=O)COC(=O)[C](O)Cc1ccccc1 + [H] | 83.7
- O-H: CS(=O)(=O)COC(=O)C([O])Cc1ccccc1 + [H] | 108.9
- C-H: CS(=O)(=O)COC(=O)C(O)[CH]c1ccccc1 + [H] | 89.0
- C-H: CS(=O)(=O)COC(=O)C(O)Cc1[c]cccc1 + [H] | 111.9
- C-H: CS(=O)(=O)COC(=O)C(O)Cc1c[c]ccc1 + [H] | 112.7
- C-H: CS(=O)(=O)COC(=O)C(O)Cc1cc[c]cc1 + [H] | 113.0

CS(=O)(=O)COC(=O)C(O)F

- C-S: [CH3] + O=C(OC[S](=O)=O)C(O)F | 72.7
- C-S: C[S](=O)=O + [CH2]OC(=O)C(O)F | 66.0
- C-O: CS(=O)(=O)C[O] + O=[C]C(O)F | 100.0
- C-C: CS(=O)(=O)CO[C]=O + O[CH]F | 90.2
- C-O: CS(=O)(=O)COC(=O)[CH]F + [OH] | 96.8
- C-F: CS(=O)(=O)COC(=O)[CH]O + [F] | 100.8
- C-H: [CH2]S(=O)(=O)COC(=O)C(O)F + [H] | 104.6
- C-H: CS(=O)(=O)[CH]OC(=O)C(O)F + [H] | 100.6
- C-H: CS(=O)(=O)COC(=O)[C](O)F + [H] | 90.1
- O-H: CS(=O)(=O)COC(=O)C([O])F + [H] | 109.0

CS(=O)(=O)COC(=O)C(O)O

- C-S: [CH3] + O=C(OC[S](=O)=O)C(O)O | 73.5
- C-S: C[S](=O)=O + [CH2]OC(=O)C(O)O | 67.3
- C-O: CS(=O)(=O)C[O] + O=[C]C(O)O | 100.8
- C-C: CS(=O)(=O)CO[C]=O + O[CH]O | 91.8
- C-O: CS(=O)(=O)COC(=O)[CH]O + [OH] | 84.7
- C-H: [CH2]S(=O)(=O)COC(=O)C(O)O + [H] | 105.1
- C-H: CS(=O)(=O)[CH]OC(=O)C(O)O + [H] | 100.3
- C-H: CS(=O)(=O)COC(=O)[C](O)O + [H] | 83.7
- O-H: CS(=O)(=O)COC(=O)C([O])O + [H] | 108.6